# Computed bond dissociation enthalpies of CC#CC(=O)C=CC(O)C(F)F (isolated molecules, 298.15 K, ±2 kJ/mol)

| bond | radicals formed | bond dissociation enthalpy (kJ/mol) |
| --- | --- | --- |
| C-C | [CH3] + [C]#CC(=O)C=CC(O)C(F)F | 528.2 |
| C-C | [C]#CC + O=[C]C=CC(O)C(F)F | 489.1 |
| C-C | CC#C[C]=O + [CH]=CC(O)C(F)F | 404.7 |
| C-C | [CH]=CC(=O)C#CC + O[CH]C(F)F | 416.6 |
| C-O | CC#CC(=O)C=C[CH]C(F)F + [OH] | 339.9 |
| C-C | CC#CC(=O)C=C[CH]O + F[CH]F | 264.9 |
| C-F | CC#CC(=O)C=CC(O)[CH]F + [F] | 512.1 |
| C-H | [CH2]C#CC(=O)C=CC(O)C(F)F + [H] | 381.3 |
| C-H | CC#CC(=O)[C]=CC(O)C(F)F + [H] | 466.4 |
| C-H | CC#CC(=O)C=[C]C(O)C(F)F + [H] | 457.3 |
| C-H | CC#CC(=O)C=C[C](O)C(F)F + [H] | 296.7 |
| O-H | CC#CC(=O)C=CC([O])C(F)F + [H] | 459.4 |
| C-H | CC#CC(=O)C=CC(O)[C](F)F + [H] | 435.1 |